Distorted molecules: computed positions (Å) and forces (eV/Å, ±0.009); atoms in the order of the SMILES, hydrogens last

NC(=O)c1cccc(COc2ccccc2)c1

Energy above the relaxed shape: 0.296 eV

atom	x (Å)	y (Å)	z (Å)	Fx (eV/Å)	Fy (eV/Å)	Fz (eV/Å)
N1	1.867	1.012	2.589	-0.003	0.000	-0.007
C2	1.420	2.218	2.132	-0.013	-0.026	-0.038
O3	1.849	3.273	2.559	0.009	0.026	0.020
C4	0.352	2.166	1.084	-0.005	0.013	0.012
C5	0.164	3.299	0.295	0.007	-0.014	-0.002
C6	-0.800	3.291	-0.704	-0.013	0.020	-0.013
C7	-1.580	2.158	-0.912	-0.004	0.004	-0.008
C8	-1.412	1.031	-0.113	-0.017	-0.028	-0.015
C9	-2.291	-0.179	-0.323	-0.027	0.009	0.008
O10	-1.761	-1.364	0.241	-0.103	0.261	-0.143
C11	-0.669	-1.922	-0.360	-0.104	-1.195	1.294
C12	-0.213	-3.100	0.328	3.393	2.271	-5.817
C13	0.931	-3.718	-0.274	-1.324	0.126	1.267
C14	1.551	-3.232	-1.423	-0.241	0.123	0.148
C15	1.052	-2.089	-2.029	-0.006	0.015	-0.022
C16	-0.056	-1.423	-1.506	0.063	-0.209	0.127
C17	-0.445	1.041	0.885	0.014	0.007	0.008
H18	1.736	0.184	2.039	-0.005	0.002	0.003
H19	2.666	1.045	3.196	0.012	-0.003	0.006
H20	0.784	4.164	0.476	0.002	0.008	0.007
H21	-0.940	4.163	-1.327	0.004	-0.013	0.011
H22	-2.324	2.152	-1.700	0.009	0.003	0.003
H23	-2.494	-0.319	-1.389	0.003	0.005	0.014
H24	-3.246	-0.041	0.182	-0.006	0.009	0.000
H25	-0.671	-3.437	1.143	-1.741	-1.305	3.120
H26	1.308	-4.609	0.211	0.124	-0.054	-0.083
H27	2.411	-3.738	-1.837	-0.012	-0.025	0.040
H28	1.524	-1.698	-2.920	0.003	0.002	0.003
H29	-0.411	-0.524	-1.986	-0.017	-0.025	0.051
H30	-0.336	0.166	1.511	-0.002	-0.007	0.004

Bond to hydrogen, length, relaxed length, force on H away from its neighbour:
N1–H18 1.003 1.003 -0.003
N1–H19 1.004 1.004 0.013
C5–H20 1.080 1.080 0.009
C6–H21 1.081 1.081 -0.017
C7–H22 1.084 1.084 -0.008
C9–H23 1.094 1.094 -0.015
C9–H24 1.089 1.089 0.006
C12–H25 0.994 1.080 3.804
C13–H26 1.082 1.082 0.050
C14–H27 1.080 1.080 -0.013
C15–H28 1.081 1.081 0.000
C16–H29 1.079 1.079 -0.038
C17–H30 1.081 1.081 0.008

O=C1N[C@H]([SiH3])[C@@H]1[SiH3]

Energy above the relaxed shape: 0.297 eV

atom	x (Å)	y (Å)	z (Å)	Fx (eV/Å)	Fy (eV/Å)	Fz (eV/Å)
O1	1.634	-1.940	-1.505	-0.025	0.045	0.003
C2	1.146	-0.920	-1.096	-0.001	-0.031	0.010
N3	1.680	0.202	-0.525	-0.006	0.098	0.082
C4	0.403	0.925	-0.390	0.195	0.188	-0.897
Si5	0.027	1.641	1.263	-0.148	-2.978	2.266
C6	-0.281	-0.365	-0.967	-0.071	0.035	0.048
Si7	-1.426	-1.428	0.080	-0.005	0.012	0.125
H8	2.636	0.477	-0.370	-0.002	-0.008	0.016
H9	0.325	1.753	-1.099	0.066	-0.086	-0.330
H10	-0.062	0.377	2.274	0.089	1.419	-1.092
H11	1.111	2.423	1.783	0.543	0.679	0.014
H12	-1.256	2.269	1.356	-0.647	0.620	-0.206
H13	-0.734	-0.195	-1.944	0.011	0.010	0.020
H14	-2.005	-2.480	-0.772	0.008	0.008	-0.021
H15	-2.511	-0.585	0.624	0.000	-0.005	-0.020
H16	-0.681	-2.037	1.196	-0.008	-0.008	-0.021

Bond to hydrogen, length, relaxed length, force on H away from its neighbour:
N3–H8 1.007 1.007 -0.002
C4–H9 1.093 1.093 0.144
Si5–H10 1.621 1.475 -1.792
Si5–H11 1.434 1.476 0.786
Si5–H12 1.431 1.475 0.839
C6–H13 1.090 1.090 -0.021
Si7–H14 1.472 1.472 0.003
Si7–H15 1.478 1.478 -0.010
Si7–H16 1.474 1.474 -0.017

C=C(CO/C=C\N)C(C)=O

Energy above the relaxed shape: 0.381 eV

atom	x (Å)	y (Å)	z (Å)	Fx (eV/Å)	Fy (eV/Å)	Fz (eV/Å)
C1	-0.319	0.289	1.114	0.409	-1.386	-0.129
C2	0.519	-0.627	0.531	-1.659	1.808	1.827
C3	1.162	-0.383	-0.748	0.190	-0.574	-1.768
O4	0.740	0.795	-1.401	0.956	0.111	0.688
C5	-0.491	0.702	-1.956	-0.062	1.614	-0.191
C6	-1.219	1.819	-2.042	-2.436	-1.506	-1.097
N7	-0.963	2.959	-1.344	0.177	2.389	0.129
C8	0.868	-1.866	1.202	0.556	-2.180	1.030
C9	0.255	-2.216	2.580	0.670	-0.854	-1.497
O10	1.620	-2.701	0.683	-0.663	1.189	0.151
H11	-0.616	1.194	0.621	0.135	0.265	-0.245
H12	-0.807	0.104	2.073	0.340	-0.094	-0.292
H13	2.237	-0.334	-0.605	0.148	0.074	-0.195
H14	0.940	-1.239	-1.418	0.362	0.218	0.285
H15	-0.721	-0.160	-2.497	-0.385	-1.327	-0.595
H16	-2.226	1.751	-2.553	1.442	0.144	0.591
H17	0.021	3.082	-1.168	0.123	-0.032	0.156
H18	-1.328	3.832	-1.765	0.268	-1.103	0.413
H19	-0.808	-2.247	2.456	-0.671	0.005	0.140
H20	0.510	-1.508	3.326	0.222	0.680	0.695
H21	0.618	-3.222	2.848	-0.123	0.560	-0.094

Bond to hydrogen, length, relaxed length, force on H away from its neighbour:
C1–H11 1.073 1.081 0.299
C1–H12 1.092 1.080 -0.393
C3–H13 1.086 1.088 0.124
C3–H14 1.109 1.094 -0.413
C5–H15 1.043 1.082 1.490
C6–H16 1.131 1.079 -1.559
N7–H17 1.007 1.009 0.144
N7–H18 1.036 1.006 -1.192
C9–H19 1.071 1.090 0.650
C9–H20 1.060 1.088 0.997
C9–H21 1.103 1.086 -0.574

C=C[C@H](OC(=O)Cc1ccncc1)c1ccco1

Energy above the relaxed shape: 3.052 eV

atom	x (Å)	y (Å)	z (Å)	Fx (eV/Å)	Fy (eV/Å)	Fz (eV/Å)
C1	-0.939	2.368	2.763	1.968	-0.839	-0.736
C2	-0.597	1.100	3.016	-1.598	-0.519	0.378
C3	0.281	0.222	2.208	-6.368	2.632	-5.623
O4	0.796	1.115	1.066	-2.963	-1.097	2.874
C5	1.771	0.563	0.480	6.851	-0.134	-0.354
O6	2.676	-0.185	0.968	-3.462	1.199	-1.202
C7	1.988	1.292	-0.825	1.629	-9.402	-2.841
C8	0.984	0.640	-1.815	0.427	1.070	1.167
C9	1.009	-0.750	-2.008	-2.011	2.770	-1.423
C10	0.010	-1.207	-2.829	-1.307	-1.994	-0.886
N11	-0.996	-0.493	-3.405	0.706	-0.644	0.088
C12	-0.965	0.799	-3.193	-0.805	2.124	0.170
C13	-0.011	1.424	-2.385	0.162	-0.755	-0.103
C14	-0.486	-0.939	1.468	4.438	5.125	4.522
C15	-0.125	-2.171	1.462	2.819	-6.585	-0.072
C16	-1.147	-2.889	0.682	0.158	3.047	-0.309
C17	-1.984	-1.817	0.335	1.605	-2.919	0.717
O18	-1.563	-0.639	0.874	-3.691	-0.053	-2.266
H19	-0.401	2.921	1.987	-0.490	-0.097	0.288
H20	-1.569	2.857	3.436	-1.009	0.784	0.638
H21	-1.181	0.539	3.775	0.624	0.464	-0.285
H22	1.042	-0.075	2.688	5.621	-2.597	3.400
H23	2.992	1.009	-1.282	-0.975	0.552	1.060
H24	1.874	2.226	-0.799	-0.995	7.322	0.575
H25	1.734	-1.327	-1.578	1.609	-1.576	0.951
H26	-0.098	-2.286	-3.059	0.356	0.703	0.295
H27	-1.767	1.483	-3.605	0.790	-1.249	0.219
H28	-0.082	2.479	-2.184	0.102	0.153	-0.009
H29	0.856	-2.663	1.876	-2.222	1.401	-0.760
H30	-1.096	-3.872	0.217	-0.320	0.328	0.523
H31	-2.848	-1.931	-0.215	-1.649	0.789	-0.996

Bond to hydrogen, length, relaxed length, force on H away from its neighbour:
C1–H19 1.094 1.079 -0.494
C1–H20 1.044 1.081 1.388
C2–H21 1.110 1.083 -0.758
C3–H22 0.947 1.091 7.051
C7–H23 1.139 1.088 -1.422
C7–H24 0.941 1.088 7.402
C9–H25 1.021 1.082 2.433
C10–H26 1.109 1.083 -0.780
C12–H27 1.132 1.083 -1.394
C13–H28 1.076 1.081 0.142
C15–H29 1.173 1.077 -2.714
C16–H30 1.089 1.076 -0.535
C17–H31 1.031 1.075 1.827

CN(C)C1=CC(=O)C=CC1=O

Energy above the relaxed shape: 3.826 eV

atom	x (Å)	y (Å)	z (Å)	Fx (eV/Å)	Fy (eV/Å)	Fz (eV/Å)
C1	-0.727	-1.433	-1.878	1.383	-0.417	3.069
N2	-0.953	-0.693	-0.523	-5.086	-1.310	-3.948
C3	-2.320	0.044	-0.747	2.939	3.101	5.016
C4	0.015	-0.119	0.129	1.715	1.822	3.690
C5	1.285	-0.030	-0.239	2.685	-3.189	-5.796
C6	2.464	0.370	0.428	-0.479	1.472	2.643
O7	3.646	0.365	0.116	-0.788	-0.445	-0.553
C8	2.047	0.979	1.738	12.391	1.058	0.058
C9	0.928	1.092	2.222	-5.536	-2.289	-1.902
C10	-0.181	0.446	1.588	-2.556	-0.115	-3.897
O11	-1.332	0.484	1.956	-0.213	-0.029	1.763
H12	-0.491	-0.674	-2.588	0.627	0.325	-0.768
H13	-1.686	-1.884	-2.186	0.684	-0.114	0.544
H14	0.154	-2.174	-1.660	-1.858	1.225	-0.941
H15	-2.289	0.716	-1.604	0.308	-0.001	0.126
H16	-3.120	-0.575	-0.791	-1.916	-2.465	-0.469
H17	-2.546	0.641	0.352	0.764	-1.321	-3.537
H18	1.564	-0.555	-1.235	-0.545	1.114	1.313
H19	3.106	1.387	2.471	-3.281	-1.100	-2.459
H20	0.708	1.423	3.086	-1.239	2.676	6.051

Bond to hydrogen, length, relaxed length, force on H away from its neighbour:
C1–H12 1.066 1.097 0.882
C1–H13 1.104 1.086 -0.700
C1–H14 1.172 1.089 -2.347
C3–H15 1.089 1.096 -0.091
C3–H16 1.012 1.088 3.041
C3–H17 1.271 1.081 -3.815
C5–H18 1.160 1.079 -1.763
C8–H19 1.351 1.081 -4.238
C9–H20 0.951 1.081 6.715

C=CC[C@H](O)[C@H](O)CCC(=O)O

Energy above the relaxed shape: 7.369 eV

atom	x (Å)	y (Å)	z (Å)	Fx (eV/Å)	Fy (eV/Å)	Fz (eV/Å)
C1	2.034	1.906	3.282	7.037	7.102	-15.894
C2	1.821	1.715	1.883	-2.733	-1.202	5.905
C3	0.588	0.890	1.440	4.534	-3.210	2.208
C4	1.031	-0.270	0.561	-1.255	-4.514	1.184
O5	1.288	0.147	-0.664	1.044	5.128	-1.833
C6	-0.105	-1.377	0.243	0.095	8.129	-3.150
O7	0.317	-2.172	-0.723	4.474	-1.296	1.746
C8	-1.339	-0.504	-0.222	-5.387	-4.215	3.256
C9	-1.595	0.178	-1.529	1.648	4.411	6.046
C10	-1.690	-0.631	-2.622	3.567	-5.895	-5.249
O11	-1.365	-1.946	-2.746	-2.573	6.757	0.253
O12	-1.789	0.228	-3.682	-0.988	-6.017	-3.890
H13	1.630	1.453	3.880	-8.087	-8.481	11.240
H14	2.864	2.477	3.537	1.206	1.018	0.590
H15	2.341	2.234	1.171	1.313	1.081	-1.576
H16	-0.040	1.464	0.945	-2.981	2.653	-2.413
H17	0.066	0.396	2.261	0.116	0.520	0.422
H18	1.803	-0.983	1.001	-0.049	1.523	-0.085
H19	1.677	-0.434	-1.248	1.056	-2.269	-1.296
H20	-0.355	-1.629	1.136	-1.832	-3.416	5.463
H21	-0.369	-2.380	-1.260	-3.238	-1.118	-2.864
H22	-2.220	-1.446	-0.205	1.889	2.254	0.002
H23	-1.797	0.116	0.654	1.285	-0.888	-1.459
H24	-0.610	0.846	-1.407	-1.999	-0.831	-1.933
H25	-2.521	0.861	-1.465	1.502	-0.950	-0.043
H26	-1.850	-0.593	-4.547	0.353	3.723	3.368

Bond to hydrogen, length, relaxed length, force on H away from its neighbour:
C1–H13 0.852 1.082 16.232
C1–H14 1.039 1.080 1.667
C2–H15 1.023 1.083 2.313
C3–H16 0.984 1.093 4.662
C3–H17 1.091 1.092 0.027
C4–H18 1.139 1.096 -1.019
O5–H19 0.911 0.963 2.729
C6–H20 0.961 1.097 6.449
O7–H21 0.896 0.966 4.457
C8–H22 1.290 1.092 -2.936
C8–H23 1.167 1.090 -2.072
C9–H24 1.196 1.090 -2.307
C9–H25 1.152 1.091 -1.772
O12–H26 1.194 0.966 -5.017

FC(F)(F)OC[C@H](Cl)Br

Energy above the relaxed shape: 0.289 eV

atom	x (Å)	y (Å)	z (Å)	Fx (eV/Å)	Fy (eV/Å)	Fz (eV/Å)
F1	-1.283	2.076	-0.562	-0.227	-0.447	-0.436
C2	-1.091	0.861	-1.084	-1.589	-0.393	-1.449
F3	-2.152	0.594	-2.031	2.817	0.709	2.519
F4	0.072	0.916	-1.751	-0.654	-0.071	-0.047
O5	-1.102	-0.103	-0.153	-0.435	0.166	-0.609
C6	-0.050	-0.030	0.814	0.111	0.016	0.042
C7	1.094	-0.947	0.431	0.009	-0.005	-0.005
Cl8	0.563	-2.622	0.333	-0.002	0.003	0.002
Br9	2.475	-0.724	1.769	-0.010	0.005	-0.004
H10	-0.479	-0.354	1.758	-0.020	0.007	-0.024
H11	0.315	0.990	0.910	0.005	0.009	0.010
H12	1.540	-0.682	-0.519	-0.006	0.000	0.002

Bond to hydrogen, length, relaxed length, force on H away from its neighbour:
C6–H10 1.086 1.086 -0.015
C6–H11 1.088 1.088 0.011
C7–H12 1.082 1.082 -0.004

NCc1ccccn1

Energy above the relaxed shape: 0.945 eV

atom	x (Å)	y (Å)	z (Å)	Fx (eV/Å)	Fy (eV/Å)	Fz (eV/Å)
N1	2.487	-0.434	0.610	2.736	0.411	-0.879
C2	1.551	-0.933	-0.380	0.353	1.514	-2.489
C3	0.236	-0.230	-0.233	-0.449	-2.320	-3.032
C4	-0.145	0.366	0.885	-0.069	2.001	4.512
C5	-1.400	0.927	1.040	-2.705	-0.180	-1.912
C6	-2.326	0.792	-0.081	1.826	1.276	2.915
C7	-1.822	0.169	-1.155	-1.333	-2.131	-4.404
N8	-0.635	-0.430	-1.244	0.687	0.718	-0.251
H9	2.785	0.557	0.327	-0.654	-1.861	0.560
H10	3.380	-0.999	0.477	-1.454	1.041	0.466
H11	1.883	-0.784	-1.509	-0.564	-0.280	2.115
H12	1.367	-1.980	-0.277	0.109	-0.766	0.316
H13	0.546	0.378	1.748	-0.370	0.134	-0.692
H14	-1.821	1.408	1.923	0.733	-0.203	-0.005
H15	-3.298	1.225	-0.130	-0.450	0.216	0.333
H16	-2.510	0.011	-2.139	1.603	0.431	2.446

Bond to hydrogen, length, relaxed length, force on H away from its neighbour:
N1–H9 1.073 1.011 -2.048
N1–H10 1.065 1.010 -1.830
C2–H11 1.186 1.093 -2.206
C2–H12 1.068 1.092 0.763
C4–H13 1.106 1.079 -0.770
C5–H14 1.090 1.082 -0.377
C6–H15 1.065 1.080 0.483
C7–H16 1.211 1.083 -2.954